Bond dissociation enthalpy by substituent (computed, isolated molecules, 298.15 K, from a machine-learned potential, ±0.5 kcal/mol):

{"substituent": "phenyl", "molecule": "CC(=O)OC(CS(C)(=O)=O)c1ccccc1", "product": "CC([O])=O + CS(=O)(=O)C[CH]c1ccccc1", "bond_dissociation_enthalpy_kcal_per_mol": 76.2}
{"substituent": "fluoromethyl", "molecule": "CC(=O)OC(CF)CS(C)(=O)=O", "product": "CC([O])=O + CS(=O)(=O)C[CH]CF", "bond_dissociation_enthalpy_kcal_per_mol": 87.6}
{"substituent": "H", "molecule": "CC(=O)OCCS(C)(=O)=O", "product": "CC([O])=O + [CH2]CS(C)(=O)=O", "bond_dissociation_enthalpy_kcal_per_mol": 87.9}
{"substituent": "cyanomethyl", "molecule": "CC(=O)OC(CC#N)CS(C)(=O)=O", "product": "CC([O])=O + CS(=O)(=O)C[CH]CC#N", "bond_dissociation_enthalpy_kcal_per_mol": 88.0}
{"substituent": "acetoxy", "molecule": "CC(=O)OC(CS(C)(=O)=O)OC(C)=O", "product": "CC([O])=O + CC(=O)O[CH]CS(C)(=O)=O", "bond_dissociation_enthalpy_kcal_per_mol": 88.8}